Dissociation curves (calculated, gas phase, molecules kept rigid in the shapes that they have in contact, zero with the same shapes far apart, machine-learned potential, ±0.4 kJ/mol):

Cc1ccn[nH]1 and Nc1ccccc1, N···N

distance (Å),interaction energy (kJ/mol)
2.50,-17.1
2.70,-35.2
2.90,-39.3
3.10,-37.1
3.30,-32.6
3.60,-25.2
3.90,-19.0
4.40,-11.8
4.90,-7.5
5.90,-3.4
6.90,-1.7
8.90,-0.7

C#C and c1ccc2ccccc2c1, C···C

distance (Å),interaction energy (kJ/mol)
3.19,-5.6
3.39,-10.3
3.59,-11.4
3.79,-10.9
3.99,-9.6
4.29,-7.5
4.59,-5.7
5.09,-3.5
5.59,-2.2
6.59,-0.9
7.59,-0.4
9.59,-0.1